Geometry of C[Si](C)(CCS)[C@H](OC(N)=O)c1cccs1, C10H17NO2S2Si (calculated, gas phase, Å, at the energy minimum)

Rotational constants (GHz): 0.502, 0.289, 0.222

33
C10H17NO2S2Si
H -2.468 -1.619 -1.422
C 2.519 1.628 -1.835
C 1.375 0.232 -0.138
H 2.885 2.454 -2.420
H -3.169 1.296 0.088
C -2.258 -1.419 1.660
S 1.393 1.901 -0.572
H 0.782 -1.315 1.136
H -1.816 0.507 -2.555
C -1.114 -0.321 -2.479
H -1.873 -2.440 1.662
H -1.615 1.971 -0.409
C 0.450 -0.300 0.902
Si -1.383 -0.375 0.388
H -2.120 -1.006 2.659
H -0.786 -2.076 -1.275
C 2.212 -0.488 -0.946
C 2.864 0.311 -1.926
H -0.107 0.080 -2.391
H -2.007 1.825 1.306
H 2.357 -1.552 -0.832
S -1.212 -1.321 -3.999
H -0.820 -0.371 -4.856
H -3.329 -1.465 1.458
H 1.039 1.889 3.927
C -1.460 -1.213 -1.291
C 1.527 0.170 2.953
H 3.569 -0.072 -2.647
N 1.529 1.019 4.017
C -2.107 1.342 0.333
O 2.281 -0.757 2.799
H 2.350 0.997 4.591
O 0.510 0.489 2.114